**Electron affinities of radicals, computed (isolated molecules, 298.15 K, machine-learned potential, ±0.4 kcal/mol)**

| radical | anion | electron affinity (kcal/mol) |
| --- | --- | --- |
| [S]C1CCN(Cl)C1 | [S-]C1CCN(Cl)C1 | 56.7 |
| [S]C1CCN(S)C1 | [S-]C1CCN(S)C1 | 54.9 |
| [S]N1CCC(S)C1 | [S-]N1CCC(S)C1 | 33.7 |